Distorted molecules: calculated positions (Å) and forces (kcal/mol/Å, ±0.2); atoms in the order of the SMILES, hydrogens last

C#CC/C(=C/C=C)C(=O)[S@@](C)=O

Energy above the relaxed shape: 55.7 kcal/mol

22
positions, forces
C -2.617 2.069 1.840 400.3 -138.1 -39.0
C -1.370 1.703 1.773 -178.6 58.7 16.0
C 0.002 1.254 1.624 -39.7 -40.0 63.5
C 0.177 0.688 0.315 12.6 -22.2 -48.6
C 1.304 0.895 -0.380 24.1 21.4 -38.7
C 1.661 0.458 -1.766 -35.2 -38.1 18.7
C 2.789 0.785 -2.363 37.8 57.6 54.7
C -0.857 -0.226 -0.219 -22.0 -15.1 -109.4
O -1.270 -0.294 -1.446 37.7 9.8 113.3
S -1.564 -1.465 0.921 -12.9 -19.9 14.7
C -1.198 -2.960 -0.087 24.7 138.9 -95.8
O -0.757 -1.633 2.172 -2.8 6.9 -15.9
H -3.444 2.395 1.952 -234.4 89.3 29.9
H 0.161 0.476 2.424 -4.2 9.4 -17.0
H 0.642 2.020 1.902 33.5 36.5 -1.9
H 2.045 1.588 0.065 -9.1 -13.2 -4.1
H 1.025 -0.296 -2.275 3.7 17.5 12.5
H 3.158 0.476 -3.277 2.5 -19.9 -40.6
H 3.485 1.511 -1.850 -18.4 -18.1 -11.0
H -1.611 -2.811 -1.125 5.5 0.7 25.6
H -1.645 -3.701 0.331 -55.5 -108.8 67.7
H -0.151 -2.965 -0.183 30.3 -13.3 5.2

CP(C)/C=C(/O)CCF

Energy above the relaxed shape: 6.2 kcal/mol

21
positions, forces
C -2.331 -0.460 1.389 -13.5 14.3 -38.5
P -0.898 -1.122 0.461 0.9 -10.5 -12.0
C -1.819 -2.239 -0.733 2.6 45.9 -2.7
C -0.511 0.282 -0.640 -63.0 -30.4 14.0
C 0.693 0.754 -0.779 55.8 42.9 -16.6
O 0.851 1.817 -1.671 15.4 -8.3 12.5
C 1.960 0.292 -0.085 -7.2 -7.2 -23.5
C 2.665 1.345 0.692 -37.6 39.5 17.0
F 3.139 2.377 -0.146 3.3 -11.6 1.5
H -3.077 -0.011 0.697 7.4 -8.5 5.0
H -2.832 -1.216 1.956 -1.9 -9.8 11.6
H -1.998 0.357 1.984 6.7 9.7 19.3
H -2.596 -1.644 -1.243 7.5 -5.1 0.2
H -1.139 -2.657 -1.451 5.9 -4.2 -6.6
H -2.310 -3.000 -0.199 -10.9 -24.7 17.0
H -1.339 0.743 -1.205 11.9 -3.8 4.6
H 1.739 2.210 -1.569 -14.7 -9.1 1.2
H 2.659 -0.068 -0.843 -0.8 -2.6 -2.5
H 1.733 -0.548 0.565 -1.6 0.0 2.8
H 1.956 1.861 1.387 12.9 -10.8 -9.9
H 3.467 0.952 1.264 20.9 -5.6 5.7

C#C[C@@H](C=C)OC/C=C/SC

Energy above the relaxed shape: 7.4 kcal/mol

23
positions, forces
C -1.570 1.006 -2.336 48.5 -56.1 26.6
C -0.826 0.129 -1.929 -23.4 9.4 1.4
C -0.023 -0.969 -1.318 18.3 14.5 -16.4
C -0.053 -2.208 -2.229 -46.8 41.7 46.1
C 0.988 -2.803 -2.702 80.9 4.0 -10.0
O 1.332 -0.527 -1.192 5.0 3.9 7.1
C 1.542 0.600 -0.281 -24.6 -26.6 -10.6
C 1.143 0.237 1.105 -13.7 2.8 28.5
C 0.079 0.817 1.720 26.3 -24.7 0.3
S -0.500 0.371 3.325 9.1 -10.3 -13.4
C -1.390 1.849 3.749 3.8 10.4 9.5
H -2.162 1.724 -2.745 -27.4 34.3 -18.6
H -0.411 -1.188 -0.313 -4.0 -2.4 -7.1
H -1.060 -2.572 -2.368 -1.4 -3.2 -4.8
H 2.034 -2.391 -2.530 -36.6 -14.6 -4.4
H 0.888 -3.665 -3.310 -0.2 -14.6 -9.4
H 2.596 0.811 -0.348 5.6 2.4 -3.8
H 0.929 1.433 -0.628 4.6 4.5 -1.1
H 1.710 -0.537 1.643 -3.7 8.9 -8.2
H -0.494 1.534 1.181 -10.8 13.8 -5.4
H -1.883 1.650 4.698 -0.5 0.1 0.2
H -2.142 2.075 3.009 -2.9 3.3 -4.0
H -0.692 2.679 3.889 -6.3 -1.6 -2.5

C=C[C@@H](N)C(=O)NCc1ccc(Cl)cc1

Energy above the relaxed shape: 112.2 kcal/mol

28
positions, forces
C -0.881 3.948 2.778 -53.6 -129.0 91.0
C -0.352 3.267 1.825 89.2 -26.5 -117.6
C -0.057 1.758 1.706 -57.9 19.7 67.5
N -0.932 1.055 2.643 -49.8 -7.2 -18.4
C -0.382 1.280 0.369 102.0 123.1 -161.4
O 0.169 1.935 -0.658 -41.4 -45.8 85.1
N -1.117 0.255 0.138 -4.9 -30.0 -28.0
C -1.114 -0.445 -1.133 -188.0 50.5 5.4
C -0.230 -1.431 -1.448 223.6 -29.9 -48.3
C -0.254 -2.794 -1.470 -134.4 61.5 55.2
C 0.715 -3.649 -1.643 68.3 -153.3 -32.0
C 1.959 -3.318 -1.990 38.4 131.9 -37.9
Cl 3.296 -4.196 -2.521 4.3 -29.8 3.6
C 2.149 -1.851 -2.205 76.4 -25.2 26.2
C 1.187 -0.974 -1.811 -53.2 48.4 -17.4
H -0.986 4.920 2.891 -8.2 100.7 1.1
H -1.400 3.272 3.677 34.6 44.2 -50.2
H 0.179 3.604 0.850 -27.4 16.7 41.8
H 1.022 1.586 1.870 -13.8 -1.3 4.8
H -1.970 1.413 2.702 76.8 -18.9 3.0
H -0.501 0.749 3.473 -1.0 -0.3 25.6
H -1.134 -0.206 0.967 -25.0 -59.2 66.5
H -2.155 -1.042 -1.162 36.1 34.7 5.2
H -1.284 0.400 -1.838 16.6 -21.4 -0.5
H -1.186 -3.192 -1.108 -13.2 -10.8 -5.8
H 0.583 -4.768 -1.722 -14.3 29.6 15.0
H 3.286 -1.459 -2.421 -72.6 -23.9 5.8
H 1.359 0.164 -1.979 -7.7 -48.6 14.6